# Computed geometry (gas phase, Å, at the energy minimum)

28
C12H13BO2
C -0.634 0.630 0.607
C -1.065 -0.414 -0.222
H -2.249 1.544 -2.771
C -1.094 4.605 -0.596
B -0.928 -1.897 0.156
C 1.196 -2.484 1.050
H -1.321 5.519 -1.133
H -1.621 4.601 0.359
C -0.231 -2.401 1.480
H 1.517 -4.303 -0.093
C 3.213 -2.833 0.142
H -0.304 -1.720 2.327
O 1.989 -1.417 1.358
C -1.356 2.284 -0.977
C -1.649 -0.051 -1.451
H -1.989 -0.833 -2.118
H -0.020 4.542 -0.420
C 3.210 -1.651 0.802
H -1.293 -2.720 -0.632
C -0.769 1.966 0.248
H 3.955 -0.896 0.971
C -1.799 1.268 -1.828
H -0.575 -3.386 1.788
H -0.165 0.400 1.555
H 4.043 -3.265 -0.387
H -0.419 2.738 0.916
O -1.537 3.548 -1.428
C 1.896 -3.375 0.298

Structure: COc1ccc(BCc2ccco2)cc1

25
C10H12BNO
H -3.011 -0.677 -0.974
H -0.618 1.936 1.434
H 1.284 -2.051 -2.169
H -2.051 3.402 0.406
C 2.869 -0.510 -1.333
B 1.778 -1.648 -1.162
O -3.002 1.573 0.162
H 0.888 -3.179 0.219
C 3.451 -0.004 -0.098
C 1.279 -2.165 0.212
H -2.719 2.684 1.893
C -2.085 -0.481 -0.453
H -3.810 3.341 0.655
C -1.056 -1.404 -0.446
H -1.177 -2.341 -0.974
C -2.874 2.819 0.822
H 2.457 0.324 -1.905
C -0.755 1.007 0.902
H 3.667 -0.924 -1.957
H 1.950 -2.006 1.052
N 3.877 0.372 0.909
H 1.188 0.289 1.434
C -1.939 0.732 0.223
C 0.138 -1.156 0.247
C 0.273 0.067 0.902

Structure: COc1ccc(CBCC#N)cc1